Calculated tautomers (isolated molecules, 298.15 K, machine-learned potential, ±2 kJ/mol):

tautomer A,tautomer B,ΔH (A to B) (kJ/mol),ΔG (A to B) (kJ/mol),B at equilibrium (%)
C=C(O)NCC=NCC(=O)OC,COC(=O)CN=CCNC(C)=O,-112.4,-116.6,>99
COC(O)=CN=CCN=C(C)O,COC(=O)CN=CCNC(C)=O,-127.0,-135.0,>99
COC(=O)CN=CCN=C(C)O,COC(=O)CN=CCNC(C)=O,-55.0,-60.9,>99
C=C(O)NCC=NC=C(O)OC,COC(=O)CN=CCNC(C)=O,-182.9,-186.4,>99
COC(O)=CN=CCO,COC(=O)CN=CCO,-75.0,-74.9,>99
COC(=O)CNC=C[N+](=O)[O-],COC(=O)CN=CC[N+](=O)[O-],24.5,20.9,<1
COC(=O)CNC=C=[N+]([O-])O,COC(=O)CN=CC[N+](=O)[O-],-150.0,-149.0,>99
COC(O)=CN=CC[N+](=O)[O-],COC(=O)CN=CC[N+](=O)[O-],-64.2,-67.8,>99
COC(O)=CNC=C[N+](=O)[O-],COC(=O)CN=CC[N+](=O)[O-],-84.5,-88.8,>99
COC(O)=CN=CCc1ccccc1,COC(=O)CN=CCc1ccccc1,-70.3,-73.6,>99